Calculated tautomeric equilibria (gas phase, 298.15 K, machine-learned potential, ±0.5 kcal/mol)

| tautomer A | tautomer B | ΔH (A to B) (kcal/mol) | ΔG (A to B) (kcal/mol) | B at equilibrium (%) |
| --- | --- | --- | --- | --- |
| C#CCN=C(O)NCC(F)(F)F | C#CCNC(=O)NCC(F)(F)F | -14.8 | -15.1 | >99 |
| C#CCNC(O)=NCC(F)(F)F | C#CCNC(=O)NCC(F)(F)F | -15.6 | -15.8 | >99 |
| C#CCN=C(O)NCC1CC1 | C#CCNC(=O)NCC1CC1 | -14.7 | -15.0 | >99 |
| C#CCNC(O)=NCC1CC1 | C#CCNC(=O)NCC1CC1 | -16.8 | -17.5 | >99 |
| C#CCN=C(O)NCC=O | C#CCNC(=O)NCC=O | -16.0 | -16.7 | >99 |
| C#CCNC(O)=NC=CO | C#CCNC(=O)NCC=O | -18.5 | -19.3 | >99 |
| C#CCNC(O)=NCC=O | C#CCNC(=O)NCC=O | -16.4 | -17.4 | >99 |
| C#CCNC(=O)NC=CO | C#CCNC(=O)NCC=O | -4.8 | -5.6 | >99 |
| C#CCN=C(O)NCCN | C#CCNC(=O)NCCN | -16.0 | -16.2 | >99 |
| C#CCNC(O)=NCCN | C#CCNC(=O)NCCN | -12.9 | -13.2 | >99 |
| C#CCN=C(O)NCN | C#CCNC(=O)NCN | -14.9 | -15.3 | >99 |
| C#CCNC(O)=NCN | C#CCNC(=O)NCN | -13.1 | -13.9 | >99 |
| C#CCNC(O)=NCN(C)C | C#CCNC(=O)NCN(C)C | -12.7 | -13.2 | >99 |
| C#CCN=C(O)NCN(C)C | C#CCNC(=O)NCN(C)C | -17.2 | -17.3 | >99 |
| C#CCNC(O)=NCS | C#CCNC(=O)NCS | -15.0 | -15.2 | >99 |
| C#CCN=C(O)NCS | C#CCNC(=O)NCS | -14.4 | -14.9 | >99 |
| C#CCNC(O)=NCS(C)(=O)=O | C#CCNC(=O)NCS(C)(=O)=O | -11.6 | -12.0 | >99 |
| C#CCN=C(O)NCS(C)(=O)=O | C#CCNC(=O)NCS(C)(=O)=O | -15.0 | -15.5 | >99 |
| C#CCNC(O)=NC[N+](=O)[O-] | C#CCNC(=O)NC[N+](=O)[O-] | -13.5 | -14.0 | >99 |
| C#CCN=C(O)NC=[N+]([O-])O | C#CCNC(=O)NC[N+](=O)[O-] | -25.2 | -25.1 | >99 |
| C#CCNC(=O)NC=[N+]([O-])O | C#CCNC(=O)NC[N+](=O)[O-] | -10.4 | -10.0 | >99 |
| C#CCNC(O)=NC=[N+]([O-])O | C#CCNC(=O)NC[N+](=O)[O-] | -16.6 | -16.7 | >99 |
| C=CCNC(O)=NC | C=CCNC(=O)NC | -16.2 | -16.7 | >99 |
| C=CCN=C(O)NC | C=CCNC(=O)NC | -16.2 | -16.8 | >99 |
| C=CCN=C(O)NCC(=O)O | C=CCNC(=O)NCC(=O)O | -14.3 | -14.9 | >99 |
| C=CCNC(O)=NCC(=O)O | C=CCNC(=O)NCC(=O)O | -14.4 | -14.6 | >99 |
| C=CCNC(O)=NC=C(O)O | C=CCNC(=O)NCC(=O)O | -35.9 | -35.1 | >99 |
| C=CCN=C(O)NC=C(O)O | C=CCNC(=O)NCC(=O)O | -33.9 | -34.8 | >99 |
| C=CCN=C(O)NCC(=O)OC | C=CCNC(=O)NCC(=O)OC | -16.0 | -16.4 | >99 |
| C=CCNC(=O)NC=C(O)OC | C=CCNC(=O)NCC(=O)OC | -22.3 | -23.2 | >99 |
| C=CCNC(O)=NCC(=O)OC | C=CCNC(=O)NCC(=O)OC | -13.9 | -14.9 | >99 |
| C=CCN=C(O)NC=C(O)OC | C=CCNC(=O)NCC(=O)OC | -36.6 | -37.8 | >99 |